**Geometry (calculated, gas phase, Å, at the energy minimum)**

18
C5H10O3
O 0.2439 2.3168 0.2739
C -0.1004 0.0707 0.9787
H 0.6167 -2.3581 1.5600
O 0.7966 0.1994 1.7766
O -0.8134 -1.0442 0.8248
C 0.9701 0.2856 -1.8013
H 0.8428 2.0957 0.9972
H -1.5858 1.3904 0.2674
C -0.4345 -2.1199 1.6950
C -0.5382 1.1730 0.0367
H -0.7246 1.5972 -2.0272
H 1.6961 1.0699 -1.5966
H -1.0603 -2.9572 1.4109
H -0.6086 -1.8415 2.7307
H 1.2642 -0.6037 -1.2416
C -0.4310 0.7393 -1.4222
H -1.1562 -0.0542 -1.6026
H 1.0226 0.0406 -2.8603

Structure: CC[C@H](O)C(=O)OC